# Bond dissociation enthalpies (computed, isolated molecules, 298.15 K, from a machine-learned potential, ±0.018 eV)

## CS(=O)(=O)C[SiH3]

bond,radicals formed,bond dissociation enthalpy (eV)
C-S,C[S](=O)=O + [CH2][SiH3],3.057
C-S,[CH3] + O=[S](=O)C[SiH3],3.115
C-Si,[CH2]S(C)(=O)=O + [SiH3],3.911
Si-H,CS(=O)(=O)C[SiH2] + [H],4.011
C-H,CS(=O)(=O)[CH][SiH3] + [H],4.345
C-H,[CH2]S(=O)(=O)C[SiH3] + [H],4.535

## CS(C)(=O)=O

bond,radicals formed,bond dissociation enthalpy (eV)
C-S,[CH3] + C[S](=O)=O,3.134
C-H,[CH2]S(C)(=O)=O + [H],4.537

## CC#CCS(C)=O

bond,radicals formed,bond dissociation enthalpy (eV)
C-S,[CH2]C#CC + C[S]=O,1.853
C-S,CC#CC[S]=O + [CH3],2.397
C-H,CC#C[CH]S(C)=O + [H],3.892
C-H,[CH2]C#CCS(C)=O + [H],3.945
C-H,[CH2]S(=O)CC#CC + [H],4.405
C-C,[C]#CC + [CH2]S(C)=O,5.390
C-C,[CH3] + [C]#CCS(C)=O,5.494